Reaction energies, computed (gas phase, 298.15 K, ±3 kJ/mol):

reaction: type | reaction enthalpy (kJ/mol) | ΔG (kJ/mol)
CCNC1(C#N)C(S)C1Cl + Cl = CCNC1(C#N)CC1S + ClCl: reverse of the chlorination of a saturated carbon | 104 | 101
BrCCC=Cc1cccs1 = C=CC=Cc1cccs1 + Br: reverse of the addition of hydrogen bromide to the C=C bond | 51 | 7